Torsional energies of C=C/C=C/C=O (calculated, gas phase, the rest relaxed at each angle, atoms numbered as in the SMILES, hydrogens last, ±0.1 kcal/mol)

C3-C4-C5-O6 angle (degrees): relative energy (kcal/mol)
- -165: 0.4
- -150: 1.6
- -135: 3.4
- -120: 5.8
- -105: 7.9
- -90: 8.7
- -75: 7.6
- -60: 5.9
- -45: 4.2
- -30: 2.8
- -15: 2.1
- 0: 1.8
- 15: 2.1
- 30: 2.8
- 45: 4.2
- 60: 5.9
- 75: 7.6
- 90: 8.7
- 105: 7.9
- 120: 5.8
- 135: 3.4
- 150: 1.6
- 165: 0.4
- 180: 0.0